**Reaction enthalpies from bond strengths (calculated, isolated molecules, 298.15 K, bond dissociation enthalpies in kJ/mol, from a machine-learned potential, ±1.8 kJ/mol)**

C#CCC1CC=CCC1 + chloromethane, CCl -> propyne, C#CC + ClCC1CC=CCC1: ΔH -9.4 kJ/mol
  broken: C-C in C#CCC1CC=CCC1 526.2, C-Cl in chloromethane, CCl 349.7
  formed: C-C in propyne, C#CC 528.0, C-Cl in ClCC1CC=CCC1 357.3

C=CC=NCN + hydrogen, [H][H] -> ammonia, N + C=CC=NC: ΔH -64.1 kJ/mol
  broken: N-C in C=CC=NCN 298.2, H-H in hydrogen, [H][H] 435.4
  formed: N-H in ammonia, N 448.6, C-H in C=CC=NC 349.1

PCc1cccs1 + hydrogen, [H][H] -> thiophene, c1ccsc1 + methylphosphine, CP: ΔH -34.2 kJ/mol
  broken: C-C in PCc1cccs1 433.7, H-H in hydrogen, [H][H] 435.4
  formed: C-H in thiophene, c1ccsc1 493.2, C-H in methylphosphine, CP 410.1

[SiH3]CCCl + chloromethane, CCl -> CCC[SiH3] + chlorine, ClCl: ΔH 88.7 kJ/mol
  broken: C-Cl in [SiH3]CCCl 345.3, C-Cl in chloromethane, CCl 349.7
  formed: C-C in CCC[SiH3] 364.3, Cl-Cl in chlorine, ClCl 242.0

CCC#CCS + hydrogen chloride, Cl -> SCCl + ethylacetylene, C#CCC: ΔH 41.9 kJ/mol
  broken: C-C in CCC#CCS 486.1, Cl-H in hydrogen chloride, Cl 431.1
  formed: C-Cl in SCCl 318.0, C-H in ethylacetylene, C#CCC 557.3